**Calculated conformers of N[C@@H](C=O)C(=O)OCc1ccccc1 (gas phase, atoms numbered as in the SMILES, hydrogens last, ±0.4 kJ/mol)**

{"conformer": "1", "shape": "H15-N1-C2-C3 -114°; N1-C2-C3-O4 0°; N1-C2-C5-O6 -11°; C2-C5-O7-C8 174°; C5-O7-C8-C9 -83°; hydrogen bond N1-H···O6 2.24 Å; hydrogen bond N1-H···O4 2.21 Å", "energy_above_the_lowest_kj_per_mol": 0.0}
{"conformer": "2", "shape": "H15-N1-C2-C3 -123°; N1-C2-C3-O4 2°; N1-C2-C5-O6 -6°; C2-C5-O7-C8 -177°; C5-O7-C8-C9 83°; hydrogen bond N1-H···O6 2.24 Å; hydrogen bond N1-H···O4 2.20 Å", "energy_above_the_lowest_kj_per_mol": 1.0}
{"conformer": "3", "shape": "H15-N1-C2-C3 -126°; N1-C2-C3-O4 5°; N1-C2-C5-O6 -4°; C2-C5-O7-C8 -177°; C5-O7-C8-C9 87°; hydrogen bond N1-H···O6 2.25 Å; hydrogen bond N1-H···O4 2.20 Å", "energy_above_the_lowest_kj_per_mol": 1.0}
{"conformer": "4", "shape": "H15-N1-C2-C3 -120°; N1-C2-C3-O4 3°; N1-C2-C5-O6 -7°; C2-C5-O7-C8 -180°; C5-O7-C8-C9 180°; hydrogen bond N1-H···O6 2.24 Å; hydrogen bond N1-H···O4 2.20 Å", "energy_above_the_lowest_kj_per_mol": 2.9}
{"conformer": "5", "shape": "H15-N1-C2-C3 23°; N1-C2-C3-O4 -7°; N1-C2-C5-O6 166°; C2-C5-O7-C8 -175°; C5-O7-C8-C9 84°", "energy_above_the_lowest_kj_per_mol": 6.6}